Computed geometry (gas phase, Å, at the energy minimum)

**COC(Cc1ccco1)(OC)C(C)C, C11H18O3**

Rotational constants (GHz): 1.095, 0.502, 0.480

32
C11H18O3
H -1.352 -2.398 1.771
C 0.546 1.754 -0.010
O 0.903 -1.865 0.974
H 1.402 -0.373 -2.099
H -2.080 0.043 -0.836
H -1.013 2.524 1.281
H 0.593 -1.772 -2.791
C 1.114 0.510 0.570
H -2.473 -1.140 2.336
C -0.542 3.598 -0.649
H 0.680 3.713 -2.516
C 1.434 -1.769 2.284
C -1.831 -1.452 1.518
C 0.938 -1.329 -1.857
H 1.688 -1.987 -1.423
H -2.440 -1.591 0.623
H 2.373 -1.212 2.300
H -1.213 4.438 -0.685
C -1.285 -0.211 -1.534
H 1.627 -2.787 2.610
C -0.431 2.610 0.381
O -0.876 -0.419 1.350
C 0.381 3.271 -1.584
C 0.208 -0.726 0.498
O 1.060 2.152 -1.212
H 0.725 -1.300 2.968
C -0.245 -1.140 -0.912
H 1.329 0.685 1.623
H -0.840 0.719 -1.882
H -1.730 -0.705 -2.399
H 2.054 0.282 0.069
H -0.704 -2.121 -0.766

**COC(Cc1ccco1)(OC)c1ccc(N)cc1, C14H17NO3**

Rotational constants (GHz): 0.553, 0.363, 0.256

35
C14H17NO3
H -2.356 1.055 -0.429
H -2.057 2.311 -2.526
C 2.980 0.737 2.626
H 0.595 1.670 -4.867
C 1.547 1.748 1.256
O 0.165 -1.838 0.733
H -0.878 -2.861 2.213
H -0.840 2.462 -4.602
H 0.647 -2.105 2.740
H 1.327 -0.990 -1.108
H -1.907 -3.026 -0.023
C -2.508 -2.117 -0.057
O -2.057 -1.168 0.898
C 0.144 -2.616 1.920
H 3.709 2.376 1.403
C -0.721 -0.750 0.713
N 0.009 2.119 -4.184
C 0.585 -0.271 -1.420
H -0.727 -0.268 2.813
C 2.905 1.733 1.713
C -0.191 1.368 -3.022
C -0.532 -0.055 -0.620
H -3.535 -2.348 0.210
C 0.755 0.430 -2.608
H 3.775 0.354 3.239
H -2.474 -1.709 -1.068
H 0.682 -3.531 1.688
O 1.772 0.129 2.772
H 1.110 2.394 0.514
C 0.903 0.759 1.926
C -1.313 1.587 -2.219
C -0.482 0.231 1.876
H -1.187 1.050 1.751
H 1.633 0.254 -3.216
C -1.475 0.884 -1.035

**COC(Cc1ccco1)OC, C8H12O3**

Rotational constants (GHz): 2.528, 0.627, 0.577

23
C8H12O3
C -0.343 0.100 -1.089
H -3.115 -1.478 1.212
H -1.172 0.368 -1.746
H -1.802 -2.618 1.566
H 0.602 -2.585 0.192
O -1.667 -1.639 -0.261
C -0.942 -0.521 0.167
C 2.015 2.893 -0.471
H 2.524 0.945 -1.491
C 0.497 1.284 -0.792
C -2.438 -2.217 0.777
H -1.606 0.191 0.665
H 1.510 -2.087 1.635
C 0.822 3.288 0.029
O 0.002 -0.842 1.153
O -0.119 2.323 -0.159
H -3.017 -3.019 0.330
H 0.487 4.180 0.525
C 1.803 1.581 -1.008
C 1.020 -1.735 0.732
H 2.930 3.459 -0.459
H 0.255 -0.643 -1.613
H 1.756 -1.230 0.105

**COC(Cc1cccs1)(OC)C(C)(C)C, C12H20O2S**

Rotational constants (GHz): 0.869, 0.405, 0.375

35
C12H20O2S
C 0.053 -2.704 -0.027
H 1.649 -1.325 1.755
H -1.300 -1.508 -2.362
H -0.411 -3.356 0.714
H -1.992 3.677 2.856
H 1.421 1.697 -0.686
H -2.036 -1.714 1.239
H 0.378 -0.226 2.327
C 0.602 -0.246 -0.514
C -0.410 -0.934 -2.620
C -1.586 -0.947 0.607
H -2.099 -0.955 -0.353
C 0.898 1.139 0.091
H 0.438 -1.611 -2.721
H 3.266 0.598 -1.185
H -3.230 3.863 0.546
H 0.167 -1.965 2.470
C 0.572 -1.177 1.834
C 2.682 -0.145 -1.730
H -1.764 0.018 1.075
H -0.445 -2.884 -0.975
C -2.313 3.336 0.749
H 3.361 -0.876 -2.161
H 1.098 -2.986 -0.128
H 2.127 0.348 -2.529
O 1.819 -0.869 -0.869
C -1.654 3.222 1.939
S -1.514 2.486 -0.505
H 1.590 1.017 0.923
C -0.094 -1.253 0.456
H -0.582 -0.426 -3.565
H 0.200 2.231 2.640
C -0.265 1.957 0.556
C -0.475 2.436 1.821
O -0.150 0.081 -1.667